## Proton affinities of CS(=O)CC(=O)CO (computed, gas phase, 298.15 K, ±0.5 kcal/mol)

ion formed	atom	proton affinity (kcal/mol)
CS(=[OH+])CC(=O)CO	O	210.4